**Enthalpies of isomers, computed (isolated molecules, 298.15 K)**

C4H10O2SSi (±0.008 eV)

| isomer | relative enthalpy (eV) |
| --- | --- |
| C[S@](=O)C[C@@H]([SiH3])C=O | 0.000 |
| C[S@](=O)C[C@H]([SiH3])C=O | 0.008 |

C13H16O3 (±0.03 eV)

| isomer | relative enthalpy (eV) |
| --- | --- |
| CC(C)(C)CC(=O)c1cccc(C(=O)O)c1 | 0.000 |
| CC(=O)c1cccc(C(=O)OCC(C)C)c1 | 0.343 |
| CC(=O)C[C@H](OC(C)=O)c1ccc(C)cc1 | 0.383 |
| COC(=O)c1cccc(C(=O)CC(C)C)c1 | 0.480 |
| O=C(OCc1ccccc1)OCC1CCC1 | 1.468 |
| O=C(O)[C@H](COc1ccccc1)C1CCC1 | 1.469 |
| CC[C@H](O)/C=C\C(=O)c1ccc(OC)cc1 | 1.898 |
| O=C(OO)[C@H]1CCC[C@@H](c2ccccc2)C1 | 2.614 |

C5H15NOSi (±0.016 eV)

| isomer | relative enthalpy (eV) |
| --- | --- |
| C[Si](C)(C)C[C@H](N)O | 0.000 |
| C[Si](C)(C)[C@H](O)CN | 0.404 |
| CC[SiH2]OCN(C)C | 0.661 |
| C[Si](C)(C)COCN | 0.666 |
| COCC[SiH2]N(C)C | 1.565 |

C12H15N5O2 (±0.013 eV)

| isomer | relative enthalpy (eV) |
| --- | --- |
| O=[N+]([O-])c1nc(C#C[C@]23CCCN[C@H]2CCC3)n[nH]1 | 0.000 |
| O=[N+]([O-])c1nc(C#C[C@]23CCCN[C@@H]2CCC3)n[nH]1 | 0.074 |

C8H13ClO3 (±0.01 eV)

| isomer | relative enthalpy (eV) |
| --- | --- |
| C[C@H](CCCl)OC(=O)C[C@H]1CO1 | 0.000 |
| C[C@H](CCCl)OC(=O)C[C@@H]1CO1 | 0.020 |

C10H12O3S (±0.01 eV)

| isomer | relative enthalpy (eV) |
| --- | --- |
| C=CO[C@H](/C=C/c1ccco1)[S@](C)=O | 0.000 |
| C=CO[C@H](/C=C/c1ccco1)[S@@](C)=O | 0.005 |
| C=CO[C@H](/C=C\c1ccco1)[S@](C)=O | 0.042 |
| C=CO[C@H](/C=C\c1ccco1)[S@@](C)=O | 0.087 |

C5H8ClNO2 (±0.018 eV)

| isomer | relative enthalpy (eV) |
| --- | --- |
| O=C(O)N1CC[C@H](Cl)C1 | 0.000 |
| CC(=O)N[C@H](C=O)CCl | 0.600 |
| C/N=C(/CCl)CC(=O)O | 0.873 |
| C=CCNC(=O)OCCl | 1.101 |
| CC(=O)OC/C=N/CCl | 1.148 |
| C=CCOC(=O)[C@H](N)Cl | 1.292 |
| NCCC(=O)C(=O)CCl | 1.375 |
| C=C[C@H](N)C(=O)OCCl | 1.433 |

C8H16N2O (±0.009 eV)

| isomer | relative enthalpy (eV) |
| --- | --- |
| CC(=O)C/C=C/N(C)CCN | 0.000 |
| CC(=O)C/C=C\N(C)CCN | 0.103 |